Tautomeric equilibria (computed, isolated molecules, 298.15 K, ±0.3 to 0.9 kcal/mol)

tautomer A: tautomer B, ΔH (A to B) (kcal/mol), ΔG (A to B) (kcal/mol)
Nc1ncn[nH]1: N=c1[nH]cn[nH]1, 12.5, 11.8
Nc1ncn[nH]1: N=c1nc[nH][nH]1, 23.1, 23.4
Nc1ncn[nH]1: Nc1nnc[nH]1, 6.7, 6.6
Nc1ncn[nH]1: Nc1nc[nH]n1, -0.9, -0.7
Nc1ncnc(NO)n1: N=c1nc(NO)nc[nH]1, 13.7, 14.8
Nc1ncnc(NO)n1: Nc1nc[nH]c(=NO)n1, 6.8, 7.4
Nc1ncnc(NO)n1: N=c1nc[nH]c(NO)n1, 24.7, 25.3
Nc1ncnc(NO)n1: Nc1ncnc(=NO)[nH]1, 9.4, 10.2
Nc1ncncc1NO: N=c1nc[nH]cc1NO, 12.7, 12.7
Nc1ncncc1NO: N=c1[nH]cncc1NO, 11.7, 11.8
Nc1ncnn1C(F)F: N=c1[nH]cnn1C(F)F, 12.6, 12.5
Nc1ncnn1C(F)F: N=c1nc[nH]n1C(F)F, 21.5, 21.8
Nc1ncon1: N=c1nco[nH]1, 20.9, 20.9
Nc1nn(C=CC23CNCCC2CNO3)cc1B(O)O: N=c1[nH]n(C=CC23CNCCC2CNO3)cc1B(O)O, 17.2, 17.7
Nc1nn[nH]n1: N=c1nn[nH][nH]1, 30.2, 30.3
Nc1nn[nH]n1: Nc1nnn[nH]1, 2.6, 2.4
Nc1nn[nH]n1: N=c1[nH]nn[nH]1, 13.4, 12.9
Nc1nnc(C(=O)O)s1: N=C1N=NC(=C(O)O)S1, 32.9, 33.0
Nc1nnc(C(=O)O)s1: N=C1N=NC(C(=O)O)S1, 25.4, 25.0
Nc1nnc(C(=O)O)s1: N=c1[nH]nc(C(=O)O)s1, 7.1, 6.9